# Bond strengths, computed (gas phase, 298.15 K, ±0.02 eV)

## Oc1cc(Oc2ccccc2)ccn1

bond,radicals formed,bond dissociation enthalpy (eV)
C-O,[OH] + [c]1cc(Oc2ccccc2)ccn1,4.996
C-O,Oc1c[c]ccn1 + [O]c1ccccc1,3.574
C-O,[O]c1ccnc(O)c1 + [c]1ccccc1,3.841
O-H,[O]c1cc(Oc2ccccc2)ccn1 + [H],4.239
C-H,Oc1[c]c(Oc2ccccc2)ccn1 + [H],5.028
C-H,Oc1cc(Oc2[c]cccc2)ccn1 + [H],4.967
C-H,Oc1cc(Oc2c[c]ccc2)ccn1 + [H],4.899
C-H,Oc1cc(Oc2cc[c]cc2)ccn1 + [H],4.920
C-H,Oc1cc(Oc2ccccc2)[c]cn1 + [H],5.026
C-H,Oc1cc(Oc2ccccc2)c[c]n1 + [H],4.718

## Oc1cc(S)ccn1

bond,radicals formed,bond dissociation enthalpy (eV)
C-O,[OH] + Sc1c[c]ncc1,4.992
C-S,Oc1c[c]ccn1 + [SH],3.830
O-H,[O]c1cc(S)ccn1 + [H],4.244
C-H,Oc1[c]c(S)ccn1 + [H],4.986
S-H,Oc1cc([S])ccn1 + [H],3.670
C-H,Oc1cc(S)[c]cn1 + [H],4.990
C-H,Oc1cc(S)c[c]n1 + [H],4.709

## C#CCCP[Si](C)(C)C

bond,radicals formed,bond dissociation enthalpy (eV)
C-C,[C]#C + [CH2]CP[Si](C)(C)C,5.348
C-C,C#C[CH2] + [CH2]P[Si](C)(C)C,3.118
C-P,C#CC[CH2] + C[Si](C)(C)[PH],3.055
P-Si,C#CCC[PH] + C[Si](C)C,3.256
C-Si,C#CCCP[Si](C)C + [CH3],3.872
C-H,[C]#CCCP[Si](C)(C)C + [H],5.776
C-H,C#C[CH]CP[Si](C)(C)C + [H],3.762
C-H,C#CC[CH]P[Si](C)(C)C + [H],4.072
P-H,C#CCC[P][Si](C)(C)C + [H],3.513
C-H,C#CCCP[Si]([CH2])(C)C + [H],4.350

## C#CCPC

bond,radicals formed,bond dissociation enthalpy (eV)
C-C,[C]#C + [CH2]PC,5.253
C-P,C#C[CH2] + C[PH],2.681
C-P,C#CC[PH] + [CH3],3.236
C-H,[C]#CCPC + [H],5.732
C-H,C#C[CH]PC + [H],3.762
P-H,C#CC[P]C + [H],3.512
C-H,C#CCP[CH2] + [H],4.283

## C#CCPC(C)C

bond,radicals formed,bond dissociation enthalpy (eV)
C-C,[C]#C + [CH2]PC(C)C,5.258
C-P,C#C[CH2] + CC(C)[PH],2.701
C-P,C#CC[PH] + C[CH]C,3.083
C-C,C#CCP[CH]C + [CH3],3.731
C-H,[C]#CCPC(C)C + [H],5.727
C-H,C#C[CH]PC(C)C + [H],3.753
P-H,C#CC[P]C(C)C + [H],3.539
C-H,C#CCP[C](C)C + [H],4.090
C-H,C#CCPC([CH2])C + [H],4.334

## C#CCPC=C

bond,radicals formed,bond dissociation enthalpy (eV)
C-C,[C]#C + [CH2]PC=C,5.257
C-P,C#C[CH2] + C=C[PH],2.470
C-P,C#CC[PH] + [CH]=C,3.635
C-H,[C]#CCPC=C + [H],5.736
C-H,C#C[CH]PC=C + [H],3.779
P-H,C#CC[P]C=C + [H],3.340
C-H,C#CCP[C]=C + [H],4.492
C-H,[CH]=CPCC#C + [H],4.744

## C#CCPCCO

bond,radicals formed,bond dissociation enthalpy (eV)
C-C,[C]#C + [CH2]PCCO,5.277
C-P,C#C[CH2] + OCC[PH],2.734
C-P,C#CC[PH] + [CH2]CO,3.230
C-C,C#CCP[CH2] + [CH2]O,3.631
C-O,C#CCPC[CH2] + [OH],4.058
C-H,[C]#CCPCCO + [H],5.725
C-H,C#C[CH]PCCO + [H],3.805
P-H,C#CC[P]CCO + [H],3.536
C-H,C#CCP[CH]CO + [H],4.172
C-H,C#CCPC[CH]O + [H],4.036
O-H,C#CCPCC[O] + [H],4.590

## C#CCPCCc1ccccc1

bond,radicals formed,bond dissociation enthalpy (eV)
C-C,[C]#C + [CH2]PCCc1ccccc1,5.285
C-P,C#C[CH2] + [PH]CCc1ccccc1,2.753
C-P,C#CC[PH] + [CH2]Cc1ccccc1,3.258
C-C,C#CCP[CH2] + [CH2]c1ccccc1,3.252
C-C,C#CCPC[CH2] + [c]1ccccc1,4.445
C-H,[C]#CCPCCc1ccccc1 + [H],5.717
C-H,C#C[CH]PCCc1ccccc1 + [H],3.820
P-H,C#CC[P]CCc1ccccc1 + [H],3.552
C-H,C#CCP[CH]Cc1ccccc1 + [H],4.189
C-H,C#CCPC[CH]c1ccccc1 + [H],3.770
C-H,C#CCPCCc1[c]cccc1 + [H],4.889
C-H,C#CCPCCc1c[c]ccc1 + [H],4.884
C-H,C#CCPCCc1cc[c]cc1 + [H],4.896